Effects of one substituent, calculated (gas phase, 298.15 K, ±0.5 kcal/mol)

Bond dissociation enthalpy:

substituent: molecule, product, bond dissociation enthalpy (kcal/mol)
tert-butyl: CC(C)(C)c1cncc(F)c1, CC(C)(C)c1[c]c(F)cnc1 + [H], 113.5
dimethylamino: CN(C)c1cncc(F)c1, CN(C)c1[c]c(F)cnc1 + [H], 113.8
carbamoyl: NC(=O)c1cncc(F)c1, NC(=O)c1[c]c(F)cnc1 + [H], 113.9
isopropyl: CC(C)c1cncc(F)c1, CC(C)c1[c]c(F)cnc1 + [H], 114.1
cyclopropyl: Fc1cncc(C2CC2)c1, Fc1[c]c(C2CC2)cnc1 + [H], 114.3
methyl: Cc1cncc(F)c1, Cc1[c]c(F)cnc1 + [H], 114.4
methylthio: CSc1cncc(F)c1, CSc1[c]c(F)cnc1 + [H], 114.4
vinyl: C=Cc1cncc(F)c1, C=Cc1[c]c(F)cnc1 + [H], 114.4
ethyl: CCc1cncc(F)c1, CCc1[c]c(F)cnc1 + [H], 114.5
H: Fc1cccnc1, Fc1[c]ccnc1 + [H], 114.6
acetyl: CC(=O)c1cncc(F)c1, CC(=O)c1[c]c(F)cnc1 + [H], 114.7
phenyl: Fc1cncc(-c2ccccc2)c1, Fc1[c]c(-c2ccccc2)cnc1 + [H], 114.8
aminomethyl: NCc1cncc(F)c1, NCc1[c]c(F)cnc1 + [H], 115.0
benzyl: Fc1cncc(Cc2ccccc2)c1, Fc1[c]c(Cc2ccccc2)cnc1 + [H], 115.1
methoxy: COc1cncc(F)c1, COc1[c]c(F)cnc1 + [H], 115.1
mercapto: Fc1cncc(S)c1, Fc1[c]c(S)cnc1 + [H], 115.3
acetamido: CC(=O)Nc1cncc(F)c1, CC(=O)Nc1[c]c(F)cnc1 + [H], 115.3
formyl: O=Cc1cncc(F)c1, O=Cc1[c]c(F)cnc1 + [H], 115.3
amino: Nc1cncc(F)c1, Nc1[c]c(F)cnc1 + [H], 115.5
hydroxymethyl: OCc1cncc(F)c1, OCc1[c]c(F)cnc1 + [H], 115.5
methoxycarbonyl: COC(=O)c1cncc(F)c1, COC(=O)c1[c]c(F)cnc1 + [H], 116.1
ethynyl: C#Cc1cncc(F)c1, C#Cc1[c]c(F)cnc1 + [H], 116.1
bromo: Fc1cncc(Br)c1, Fc1[c]c(Br)cnc1 + [H], 116.2
hydroxy: Oc1cncc(F)c1, Oc1[c]c(F)cnc1 + [H], 116.3
carboxy: O=C(O)c1cncc(F)c1, O=C(O)c1[c]c(F)cnc1 + [H], 116.3
trifluoromethyl: Fc1cncc(C(F)(F)F)c1, Fc1[c]c(C(F)(F)F)cnc1 + [H], 116.3
methylsulfonyl: CS(=O)(=O)c1cncc(F)c1, CS(=O)(=O)c1[c]c(F)cnc1 + [H], 116.5
chloro: Fc1cncc(Cl)c1, Fc1[c]c(Cl)cnc1 + [H], 116.7
cyano: N#Cc1cncc(F)c1, N#Cc1[c]c(F)cnc1 + [H], 116.8
acetoxy: CC(=O)Oc1cncc(F)c1, CC(=O)Oc1[c]c(F)cnc1 + [H], 117.0
fluoro: Fc1cncc(F)c1, Fc1[c]c(F)cnc1 + [H], 117.7
nitro: O=[N+]([O-])c1cncc(F)c1, O=[N+]([O-])c1[c]c(F)cnc1 + [H], 118.2

Hydrogenation of the C=O bond with [H][H]:

substituent: molecule, product, reaction enthalpy (kcal/mol)
chloromethyl: O=C(C[SiH3])CCl, OC(C[SiH3])CCl, -17.0
carboxy: O=C(O)C(=O)C[SiH3], O=C(O)C(O)C[SiH3], -16.6
H: O=CC[SiH3], OCC[SiH3], -15.0
silyl: O=C([SiH3])C[SiH3], OC([SiH3])C[SiH3], -14.9
hydroxymethyl: O=C(CO)C[SiH3], OCC(O)C[SiH3], -12.2
vinyl: C=CC(=O)C[SiH3], C=CC(O)C[SiH3], -11.8

Oxime formation with NO:

substituent: molecule, product, reaction enthalpy (kcal/mol)
cyano: CN(C)CC(=O)c1cccc(C#N)c1, CN(C)CC(=NO)c1cccc(C#N)c1 + O, -11.0
nitro: CN(C)CC(=O)c1cccc([N+](=O)[O-])c1, CN(C)CC(=NO)c1cccc([N+](=O)[O-])c1 + O, -11.0
trifluoromethyl: CN(C)CC(=O)c1cccc(C(F)(F)F)c1, CN(C)CC(=NO)c1cccc(C(F)(F)F)c1 + O, -10.8
bromo: CN(C)CC(=O)c1cccc(Br)c1, CN(C)CC(=NO)c1cccc(Br)c1 + O, -10.8
fluoro: CN(C)CC(=O)c1cccc(F)c1, CN(C)CC(=NO)c1cccc(F)c1 + O, -10.7
chloro: CN(C)CC(=O)c1cccc(Cl)c1, CN(C)CC(=NO)c1cccc(Cl)c1 + O, -10.7
mercapto: CN(C)CC(=O)c1cccc(S)c1, CN(C)CC(=NO)c1cccc(S)c1 + O, -10.6
ethynyl: C#Cc1cccc(C(=O)CN(C)C)c1, C#Cc1cccc(C(CN(C)C)=NO)c1 + O, -10.6
vinyl: C=Cc1cccc(C(=O)CN(C)C)c1, C=Cc1cccc(C(CN(C)C)=NO)c1 + O, -10.5
methylsulfonyl: CN(C)CC(=O)c1cccc(S(C)(=O)=O)c1, CN(C)CC(=NO)c1cccc(S(C)(=O)=O)c1 + O, -10.4
methoxycarbonyl: COC(=O)c1cccc(C(=O)CN(C)C)c1, COC(=O)c1cccc(C(CN(C)C)=NO)c1 + O, -10.4
hydroxymethyl: CN(C)CC(=O)c1cccc(CO)c1, CN(C)CC(=NO)c1cccc(CO)c1 + O, -10.4
carboxy: CN(C)CC(=O)c1cccc(C(=O)O)c1, CN(C)CC(=NO)c1cccc(C(=O)O)c1 + O, -10.4
H: CN(C)CC(=O)c1ccccc1, CN(C)CC(=NO)c1ccccc1 + O, -10.3
acetamido: CC(=O)Nc1cccc(C(=O)CN(C)C)c1, CC(=O)Nc1cccc(C(CN(C)C)=NO)c1 + O, -10.3
carbamoyl: CN(C)CC(=O)c1cccc(C(N)=O)c1, CN(C)CC(=NO)c1cccc(C(N)=O)c1 + O, -10.2
dimethylamino: CN(C)CC(=O)c1cccc(N(C)C)c1, CN(C)CC(=NO)c1cccc(N(C)C)c1 + O, -10.2
methyl: Cc1cccc(C(=O)CN(C)C)c1, Cc1cccc(C(CN(C)C)=NO)c1 + O, -10.2
ethyl: CCc1cccc(C(=O)CN(C)C)c1, CCc1cccc(C(CN(C)C)=NO)c1 + O, -10.2
phenyl: CN(C)CC(=O)c1cccc(-c2ccccc2)c1, CN(C)CC(=NO)c1cccc(-c2ccccc2)c1 + O, -10.1
amino: CN(C)CC(=O)c1cccc(N)c1, CN(C)CC(=NO)c1cccc(N)c1 + O, -10.1
tert-butyl: CN(C)CC(=O)c1cccc(C(C)(C)C)c1, CN(C)CC(=NO)c1cccc(C(C)(C)C)c1 + O, -10.1
methoxy: COc1cccc(C(=O)CN(C)C)c1, COc1cccc(C(CN(C)C)=NO)c1 + O, -10.1
cyclopropyl: CN(C)CC(=O)c1cccc(C2CC2)c1, CN(C)CC(=NO)c1cccc(C2CC2)c1 + O, -10.1
aminomethyl: CN(C)CC(=O)c1cccc(CN)c1, CN(C)CC(=NO)c1cccc(CN)c1 + O, -10.1
isopropyl: CC(C)c1cccc(C(=O)CN(C)C)c1, CC(C)c1cccc(C(CN(C)C)=NO)c1 + O, -10.0
hydroxy: CN(C)CC(=O)c1cccc(O)c1, CN(C)CC(=NO)c1cccc(O)c1 + O, -9.9
methylthio: CSc1cccc(C(=O)CN(C)C)c1, CSc1cccc(C(CN(C)C)=NO)c1 + O, -9.2
acetoxy: CC(=O)Oc1cccc(C(=O)CN(C)C)c1, CC(=O)Oc1cccc(C(CN(C)C)=NO)c1 + O, -9.1